Computed reaction enthalpies from bond strengths (gas phase, 298.15 K, bond dissociation enthalpies in kJ/mol, machine-learned potential, ±2 kJ/mol)

c1coc(CCc2nnco2)n1 + CCl -> C + ClC(Cc1ncco1)c1nnco1
Broken: H-C in c1coc(CCc2nnco2)n1 379.0, C-Cl in CCl 349.7
Formed: H-C in C 438.0, C-Cl in ClC(Cc1ncco1)c1nnco1 298.0
ΔH = 728.7 - 736.0 = -7.3 kJ/mol